**Computed conformers of C=C(C)CNC(=O)CC (gas phase, atoms numbered as in the SMILES, hydrogens last, ±0.4 kJ/mol)**

| conformer | shape | relative energy (kJ/mol) |
| --- | --- | --- |
| 1 | C1-C2-C4-N5 -119°; C2-C4-N5-C6 -101°; C4-N5-C6-O7 -5°; N5-C6-C8-C9 142° | 0.00 |
| 2 | C1-C2-C4-N5 -119°; C2-C4-N5-C6 -99°; C4-N5-C6-O7 -6°; N5-C6-C8-C9 173° | 0.40 |
| 3 | C1-C2-C4-N5 -5°; C2-C4-N5-C6 101°; C4-N5-C6-O7 6°; N5-C6-C8-C9 -145° | 2.03 |
| 4 | C1-C2-C4-N5 -1°; C2-C4-N5-C6 80°; C4-N5-C6-O7 -168°; N5-C6-C8-C9 -178° | 7.74 |